Conformers, computed (gas phase, atoms numbered as in the SMILES, hydrogens last, machine-learned potential, ±0.1 kcal/mol):

**Cc1ccc(CC(=O)/C=C\F)cc1**

{"conformer": "1", "shape": "C4-C5-C6-C7 121°; C5-C6-C7-O8 99°; C6-C7-C9-C10 -10°", "energy_above_the_lowest_kcal_per_mol": 0.00}
{"conformer": "2", "shape": "C4-C5-C6-C7 90°; C5-C6-C7-O8 -1°; C6-C7-C9-C10 1°", "energy_above_the_lowest_kcal_per_mol": 0.89}
{"conformer": "3", "shape": "C4-C5-C6-C7 -70°; C5-C6-C7-O8 7°; C6-C7-C9-C10 -2°", "energy_above_the_lowest_kcal_per_mol": 0.97}
{"conformer": "4", "shape": "C4-C5-C6-C7 61°; C5-C6-C7-O8 -116°; C6-C7-C9-C10 175°", "energy_above_the_lowest_kcal_per_mol": 1.71}

**Cc1ccc(CC(=O)/C=C/c2ccccc2)cc1**

{"conformer": "1", "shape": "C4-C5-C6-C7 -112°; C5-C6-C7-O8 -122°; C6-C7-C9-C10 177°; C9-C10-C11-C12 -8°", "energy_above_the_lowest_kcal_per_mol": 0.00}
{"conformer": "2", "shape": "C4-C5-C6-C7 63°; C5-C6-C7-O8 -122°; C6-C7-C9-C10 180°; C9-C10-C11-C12 175°", "energy_above_the_lowest_kcal_per_mol": 0.01}
{"conformer": "3", "shape": "C4-C5-C6-C7 59°; C5-C6-C7-O8 -115°; C6-C7-C9-C10 -180°; C9-C10-C11-C12 4°", "energy_above_the_lowest_kcal_per_mol": 0.03}
{"conformer": "4", "shape": "C4-C5-C6-C7 -47°; C5-C6-C7-O8 106°; C6-C7-C9-C10 2°; C9-C10-C11-C12 9°", "energy_above_the_lowest_kcal_per_mol": 0.06}
{"conformer": "5", "shape": "C4-C5-C6-C7 115°; C5-C6-C7-O8 108°; C6-C7-C9-C10 176°; C9-C10-C11-C12 -12°", "energy_above_the_lowest_kcal_per_mol": 0.22}

**N#C/C=C/C(=O)CBr**

{"conformer": "1", "shape": "C3-C4-C5-O6 1°; C4-C5-C7-Br8 62°", "energy_above_the_lowest_kcal_per_mol": 0.00}
{"conformer": "2", "shape": "C3-C4-C5-O6 -179°; C4-C5-C7-Br8 74°", "energy_above_the_lowest_kcal_per_mol": 1.07}
{"conformer": "3", "shape": "C3-C4-C5-O6 -180°; C4-C5-C7-Br8 -180°", "energy_above_the_lowest_kcal_per_mol": 2.85}

**N#C/C=C/C(=O)CC1CC1**

{"conformer": "1", "shape": "C3-C4-C5-O6 0°; C4-C5-C7-C8 176°; C5-C7-C8-C9 -157°", "energy_above_the_lowest_kcal_per_mol": 0.00}
{"conformer": "2", "shape": "C3-C4-C5-O6 -2°; C4-C5-C7-C8 -66°; C5-C7-C8-C9 92°", "energy_above_the_lowest_kcal_per_mol": 0.17}
{"conformer": "3", "shape": "C3-C4-C5-O6 2°; C4-C5-C7-C8 68°; C5-C7-C8-C9 77°", "energy_above_the_lowest_kcal_per_mol": 0.23}
{"conformer": "4", "shape": "C3-C4-C5-O6 -179°; C4-C5-C7-C8 177°; C5-C7-C8-C9 -158°", "energy_above_the_lowest_kcal_per_mol": 0.74}
{"conformer": "5", "shape": "C3-C4-C5-O6 -175°; C4-C5-C7-C8 76°; C5-C7-C8-C9 76°", "energy_above_the_lowest_kcal_per_mol": 0.83}